**Proton affinities, calculated (gas phase, 298.15 K, from a machine-learned potential, ±0.5 kcal/mol)**

c1cc2cnoc2cn1:

ion formed: atom, proton affinity (kcal/mol)
c1cc2cnoc2c[nH+]1: N, 216.1
c1cc2c[nH+]oc2cn1: N, 197.9

c1cc2cnsc2cn1:

c1cc2cnsc2c[nH+]1: N, 219.1
c1cc2c[nH+]sc2cn1: N, 205.9

c1cc2conc2cn1:

c1cc2conc2c[nH+]1: N, 216.4
c1cc2co[nH+]c2cn1: N, 202.4

c1cc2cscc2cn1:

c1cc2cscc2c[nH+]1: N, 229.1

c1cc2n[nH]nc2cn1:

c1cc2n[nH]nc2c[nH+]1: N, 220.9
c1cc2[nH+][nH]nc2cn1: N, 197.8
c1cc2n[nH][nH+]c2cn1: N, 195.9

c1cc2n[nH]nc2nn1:

c1cc2n[nH]nc2n[nH+]1: N, 216.4
c1cc2n[nH]nc2[nH+]n1: N, 213.8
c1cc2n[nH][nH+]c2nn1: N, 192.6
c1cc2[nH+][nH]nc2nn1: N, 190.5

c1cc2nc(CNc3nnc[nH]3)cnc2nn1:

c1cc2nc(CNc3[nH]cn[nH+]3)cnc2nn1: N, 229.7
c1cc2nc(CNc3n[nH+]c[nH]3)cnc2nn1: N, 229.3
c1cc2nc(CNc3nnc[nH]3)cnc2[nH+]n1: N, 228.1
c1nnc(NCc2cnc3n[nH+]ccc3n2)[nH]1: N, 225.5
c1cc2[nH+]c(CNc3nnc[nH]3)cnc2nn1: N, 223.5
c1cc2nc(CNc3nnc[nH]3)c[nH+]c2nn1: N, 220.9
c1cc2nc(C[NH2+]c3nnc[nH]3)cnc2nn1: N, 201.5